Reaction energies, calculated (gas phase, 298.15 K, ±0.7 kcal/mol):

| reaction | type | heat of reaction (kcal/mol) |
| --- | --- | --- |
| CS(=O)(=O)c1ccc(CCO)o1 → CS(=O)(=O)c1ccc(CC=O)o1 + [H][H] | loss of hydrogen from the alcohol | 19.2 |
| CS(=O)(=O)c1ccc(CCO)o1 + ClCl → CS(=O)(=O)c1cc(Cl)c(CCO)o1 + Cl | chlorination of the aromatic ring | -25.7 |
| CS(=O)(=O)c1ccc(Cc2ccccc2)o1 + O[N+](=O)[O-] → CS(=O)(=O)c1oc(Cc2ccccc2)cc1[N+](=O)[O-] + O | nitration of the aromatic ring with nitric acid | -21.5 |
| CS(=O)(=O)c1ccc(Cc2ccccc2)o1 + ClCl → CS(=O)(=O)c1oc(Cc2ccccc2)cc1Cl + Cl | chlorination of the aromatic ring | -23.7 |
| CS(=O)(=O)c1ccc(N)o1 + ClCl → CS(=O)(=O)c1oc(N)cc1Cl + Cl | chlorination of the aromatic ring | -24.0 |
| CS(=O)(=O)c1ccc(N)o1 + ClCl → Nc1ccc(S(=O)(=O)CCl)o1 + Cl | chlorination of a saturated carbon | -23.1 |
| CS(=O)(=O)c1ccc(OS(=O)(=O)O)o1 + ClCl → CS(=O)(=O)c1cc(Cl)c(OS(=O)(=O)O)o1 + Cl | chlorination of the aromatic ring | -23.4 |
| CS(=O)(=O)c1ccc(OS(=O)(=O)O)o1 + O → CS(=O)(=O)c1ccc(O)o1 + O=S(=O)(O)O | hydrolysis of the sulfonate or sulfate | -4.0 |
| CS(=O)(=O)c1ccc([N+](=O)[O-])o1 + ClCl → CS(=O)(=O)c1oc([N+](=O)[O-])cc1Cl + Cl | chlorination of the aromatic ring | -22.2 |
| CS(=O)(=O)c1ccc([N+](=O)[O-])o1 + 3 [H][H] → CS(=O)(=O)c1ccc(N)o1 + 2 O | reduction of the nitro group with hydrogen | -119.2 |
| CS(=O)(=O)c1ccco1 + O[N+](=O)[O-] → CS(=O)(=O)c1ccc([N+](=O)[O-])o1 + O | nitration of the aromatic ring with nitric acid | -22.5 |
| CS(=O)(=O)c1ccco1 + ClCl → CS(=O)(=O)c1occc1Cl + Cl | chlorination of the aromatic ring | -23.2 |